Electron affinities of radicals, computed (gas phase, 298.15 K, machine-learned potential, ±0.5 kcal/mol)

| radical | anion | electron affinity (kcal/mol) |
| --- | --- | --- |
| [NH]C(=O)c1cccc(N)c1 | [NH-]C(=O)c1cccc(N)c1 | 68.7 |
| [NH]c1cccc(C(N)=O)c1 | [NH-]c1cccc(C(N)=O)c1 | 45.0 |